**Electron affinities of radicals, computed (gas phase, 298.15 K, ±0.02 eV)**

radical,anion,electron affinity (eV)
[CH2]C(=O)CC(=O)NCS(C)(=O)=O,[CH2-]C(=O)CC(=O)NCS(C)(=O)=O,2.958
CC(=O)[CH]C(=O)NCS(C)(=O)=O,CC(=O)[CH-]C(=O)NCS(C)(=O)=O,3.350
CC(=O)CC(=O)[N]CS(C)(=O)=O,CC(=O)CC(=O)[N-]CS(C)(=O)=O,3.884
CC(=O)CC(=O)N[CH]S(C)(=O)=O,CC(=O)CC(=O)N[CH-]S(C)(=O)=O,2.205
[CH2]S(=O)(=O)CNC(=O)CC(C)=O,[CH2-]S(=O)(=O)CNC(=O)CC(C)=O,2.712
CC(=O)N=C[O],CC(=O)N=C[O-],3.590
[CH2]C(=O)CC(O)COC(C)=O,[CH2-]C(=O)CC(O)COC(C)=O,2.529
CC(=O)[CH]C(O)COC(C)=O,CC(=O)[CH-]C(O)COC(C)=O,2.460
CC(=O)CC([O])COC(C)=O,CC(=O)CC([O-])COC(C)=O,2.678
[CH2]C(=O)OCC(O)CC(C)=O,[CH2-]C(=O)OCC(O)CC(C)=O,2.364
CC(C[N]c1ccc[nH]1)C1CCC(C(F)(F)F)C1,CC(C[N-]c1ccc[nH]1)C1CCC(C(F)(F)F)C1,1.329
CC(CNC1=CC=C[N]1)C1CCC(C(F)(F)F)C1,CC(CNc1ccc[n-]1)C1CCC(C(F)(F)F)C1,1.717
CO[C]1CC(C(C)=O)CCC1=O,CO[C-]1CC(C(C)=O)CCC1=O,1.559
COC1C[C](C(C)=O)CCC1=O,COC1C[C-](C(C)=O)CCC1=O,1.982
[CH2]C(=O)C1CCC(=O)C(OC)C1,[CH2-]C(=O)C1CCC(=O)C(OC)C1,2.176
COC1CC(C(C)=O)C[CH]C1=O,COC1CC(C(C)=O)C[CH-]C1=O,2.006
[CH2]C(=O)Nc1ccc(F)nn1,[CH2-]C(=O)Nc1ccc(F)nn1,2.361
CC(=O)[N]c1ccc(F)nn1,CC(=O)[N-]c1ccc(F)nn1,3.387
CC1=Cc2cccc(C(C)(C)C)c2[N]1,Cc1cc2cccc(C(C)(C)C)c2[n-]1,2.446
CC[N]S(=O)(=O)c1cccc(S)c1,CC[N-]S(=O)(=O)c1cccc(S)c1,3.286
CCNS(=O)(=O)c1cccc([S])c1,CCNS(=O)(=O)c1cccc([S-])c1,2.900
N#C[CH]C1C=CC=CC=C1,N#C[CH-]C1C=CC=CC=C1,1.664